Calculated tautomeric equilibria (isolated molecules, 298.15 K, ±1.9 kJ/mol):

{"tautomer_a": "CC(=O)CCC(C)(N)O", "tautomer_b": "C=C(O)CCC(C)(N)O", "delta_h_a_to_b_kj_per_mol": 54.2, "delta_g_a_to_b_kj_per_mol": 58.1}
{"tautomer_a": "CC(=O)CCC(C)(N)O", "tautomer_b": "CC(O)=CCC(C)(N)O", "delta_h_a_to_b_kj_per_mol": 37.3, "delta_g_a_to_b_kj_per_mol": 39.9}
{"tautomer_a": "CCOC(=O)C(O)C(=O)O", "tautomer_b": "CCOC(O)=C(O)C(=O)O", "delta_h_a_to_b_kj_per_mol": 56.4, "delta_g_a_to_b_kj_per_mol": 53.7}
{"tautomer_a": "CCOC(=O)C(O)C(=O)O", "tautomer_b": "CCOC(O)C(=O)C(=O)O", "delta_h_a_to_b_kj_per_mol": 78.6, "delta_g_a_to_b_kj_per_mol": 75.9}
{"tautomer_a": "CCOC(=O)C(O)C(=O)O", "tautomer_b": "CCOC(=O)C(O)=C(O)O", "delta_h_a_to_b_kj_per_mol": 45.7, "delta_g_a_to_b_kj_per_mol": 44.9}
{"tautomer_a": "CCOC(=O)C(O)C(=O)O", "tautomer_b": "CCOC(=O)C(=O)C(O)O", "delta_h_a_to_b_kj_per_mol": 82.1, "delta_g_a_to_b_kj_per_mol": 78.4}
{"tautomer_a": "COC(=O)COC(=O)NCC(C)(C)C", "tautomer_b": "COC(=O)COC(O)=NCC(C)(C)C", "delta_h_a_to_b_kj_per_mol": 84.2, "delta_g_a_to_b_kj_per_mol": 83.7}
{"tautomer_a": "COC(=O)COC(=O)NCC(C)(C)C", "tautomer_b": "COC(O)=COC(=O)NCC(C)(C)C", "delta_h_a_to_b_kj_per_mol": 107.5, "delta_g_a_to_b_kj_per_mol": 107.9}
{"tautomer_a": "COC(=O)COC(=O)NCC(C)(C)C", "tautomer_b": "COC(O)=COC(O)=NCC(C)(C)C", "delta_h_a_to_b_kj_per_mol": 183.1, "delta_g_a_to_b_kj_per_mol": 183.6}
{"tautomer_a": "C#Cc1ccc(S)cn1", "tautomer_b": "C#CC1=NCC(=S)C=C1", "delta_h_a_to_b_kj_per_mol": 105.9, "delta_g_a_to_b_kj_per_mol": 106.1}